Conformers (calculated, gas phase, atoms numbered as in the SMILES, hydrogens last, ±0.004 eV)

O=S(=O)(NC1CCNCC1)[C@H]1CCCCO1:

conformer	shape	relative energy (eV)
1	O1-S2-N4-C5 177°; S2-N4-C5-C6 100°; O1-S2-C11-C12 -60°; N4 on C5 equatorial; S2 on C11 equatorial	0.000
2	O1-S2-N4-C5 -20°; S2-N4-C5-C6 89°; O1-S2-C11-C12 -60°; N4 on C5 equatorial; S2 on C11 equatorial	0.001
3	O1-S2-N4-C5 179°; S2-N4-C5-C6 122°; O1-S2-C11-C12 -59°; N4 on C5 equatorial; S2 on C11 equatorial	0.007
4	O1-S2-N4-C5 142°; S2-N4-C5-C6 76°; O1-S2-C11-C12 -65°; N4 on C5 equatorial; S2 on C11 equatorial	0.069
5	O1-S2-N4-C5 -19°; S2-N4-C5-C6 92°; O1-S2-C11-C12 -64°	0.073

FC(F)(F)Cc1cc(OC[C@@H]2CC[C@H](OC(F)(F)F)CC2)no1:

conformer	shape	relative energy (eV)
1	F1-C2-C5-C6 178°; C2-C5-C6-C7 83°; C7-C8-O9-C10 -179°; C8-O9-C10-C11 78°; O9-C10-C11-C12 -180°; C10 on C11 equatorial; O15 on C14 axial	0.000
2	F1-C2-C5-C6 -179°; C2-C5-C6-C7 -50°; C7-C8-O9-C10 -179°; C8-O9-C10-C11 179°; O9-C10-C11-C12 -62°; C10 on C11 equatorial; O15 on C14 axial	0.003
3	F1-C2-C5-C6 -64°; C2-C5-C6-C7 70°; C7-C8-O9-C10 -180°; C8-O9-C10-C11 180°; O9-C10-C11-C12 -176°; C10 on C11 axial; O15 on C14 equatorial	0.057
4	F1-C2-C5-C6 63°; C2-C5-C6-C7 -69°; C7-C8-O9-C10 180°; C8-O9-C10-C11 -180°; O9-C10-C11-C12 -175°; C10 on C11 axial; O15 on C14 equatorial	0.058
5	F1-C2-C5-C6 -58°; C2-C5-C6-C7 -75°; C7-C8-O9-C10 -1°; C8-O9-C10-C11 -179°; O9-C10-C11-C12 -176°; C10 on C11 equatorial; O15 on C14 axial	0.148